# Conformers (computed, isolated molecules, atoms numbered as in the SMILES, hydrogens last, machine-learned potential, ±0.1 kcal/mol)

## C=C[C@H](O/C=C\c1cccs1)C(C)(C)C

| conformer | shape | relative energy (kcal/mol) |
| --- | --- | --- |
| 1 | C1-C2-C3-O4 10°; C2-C3-O4-C5 76°; C3-O4-C5-C6 -177°; C5-C6-C7-C8 180°; C2-C3-C12-C13 -58° | 0.00 |
| 2 | C1-C2-C3-O4 -125°; C2-C3-O4-C5 70°; C3-O4-C5-C6 -176°; C5-C6-C7-C8 179°; C2-C3-C12-C13 179° | 0.07 |
| 3 | C1-C2-C3-O4 10°; C2-C3-O4-C5 76°; C3-O4-C5-C6 -172°; C5-C6-C7-C8 -3°; C2-C3-C12-C13 -57° | 1.13 |
| 4 | C1-C2-C3-O4 -126°; C2-C3-O4-C5 69°; C3-O4-C5-C6 -178°; C5-C6-C7-C8 -1°; C2-C3-C12-C13 -62° | 1.26 |

## C=C[C@H](O/C=C\c1cccs1)C(C)=O

| conformer | shape | relative energy (kcal/mol) |
| --- | --- | --- |
| 1 | C1-C2-C3-O4 0°; C2-C3-O4-C5 164°; C3-O4-C5-C6 155°; C5-C6-C7-C8 4°; C2-C3-C12-C13 95° | 0.00 |
| 2 | C1-C2-C3-O4 -137°; C2-C3-O4-C5 171°; C3-O4-C5-C6 154°; C5-C6-C7-C8 9°; C2-C3-C12-C13 82° | 1.38 |
| 3 | C1-C2-C3-O4 -15°; C2-C3-O4-C5 -66°; C3-O4-C5-C6 -176°; C5-C6-C7-C8 -2°; C2-C3-C12-C13 160° | 2.18 |
| 4 | C1-C2-C3-O4 -118°; C2-C3-O4-C5 73°; C3-O4-C5-C6 -176°; C5-C6-C7-C8 2°; C2-C3-C12-C13 156° | 2.27 |
| 5 | C1-C2-C3-O4 -128°; C2-C3-O4-C5 69°; C3-O4-C5-C6 -173°; C5-C6-C7-C8 -1°; C2-C3-C12-C13 -80° | 2.90 |

## C=C[C@H](O/C=C\c1cccs1)c1ccc(C)cc1

| conformer | shape | relative energy (kcal/mol) |
| --- | --- | --- |
| 1 | C1-C2-C3-O4 -124°; C2-C3-O4-C5 173°; C3-O4-C5-C6 156°; C5-C6-C7-C8 -177°; C2-C3-C12-C13 -93° | 0.00 |
| 2 | C1-C2-C3-O4 131°; C2-C3-O4-C5 168°; C3-O4-C5-C6 156°; C5-C6-C7-C8 7°; C2-C3-C12-C13 -93° | 0.57 |
| 3 | C1-C2-C3-O4 130°; C2-C3-O4-C5 167°; C3-O4-C5-C6 162°; C5-C6-C7-C8 4°; C2-C3-C12-C13 -92° | 0.58 |
| 4 | C1-C2-C3-O4 7°; C2-C3-O4-C5 177°; C3-O4-C5-C6 -175°; C5-C6-C7-C8 6°; C2-C3-C12-C13 -110° | 1.30 |
| 5 | C1-C2-C3-O4 -117°; C2-C3-O4-C5 -69°; C3-O4-C5-C6 171°; C5-C6-C7-C8 -1°; C2-C3-C12-C13 -19° | 2.66 |

## C=C[C@H](O/C=C/c1ccncc1)C(C)=O

| conformer | shape | relative energy (kcal/mol) |
| --- | --- | --- |
| 1 | C1-C2-C3-O4 -139°; C2-C3-O4-C5 170°; C3-O4-C5-C6 2°; C5-C6-C7-C8 -159°; C2-C3-C13-C14 82° | 0.00 |
| 2 | C1-C2-C3-O4 4°; C2-C3-O4-C5 168°; C3-O4-C5-C6 171°; C5-C6-C7-C8 16°; C2-C3-C13-C14 91° | 0.86 |
| 3 | C1-C2-C3-O4 -155°; C2-C3-O4-C5 74°; C3-O4-C5-C6 -2°; C5-C6-C7-C8 -21°; C2-C3-C13-C14 88° | 1.15 |
| 4 | C1-C2-C3-O4 151°; C2-C3-O4-C5 168°; C3-O4-C5-C6 171°; C5-C6-C7-C8 -167°; C2-C3-C13-C14 86° | 1.87 |
| 5 | C1-C2-C3-O4 -137°; C2-C3-O4-C5 173°; C3-O4-C5-C6 176°; C5-C6-C7-C8 16°; C2-C3-C13-C14 79° | 2.01 |

## C=C[C@H](O/C=C\c1ccncc1)C(C)=O

| conformer | shape | relative energy (kcal/mol) |
| --- | --- | --- |
| 1 | C1-C2-C3-O4 5°; C2-C3-O4-C5 79°; C3-O4-C5-C6 -171°; C5-C6-C7-C8 179°; C2-C3-C13-C14 102° | 0.00 |
| 2 | C1-C2-C3-O4 0°; C2-C3-O4-C5 163°; C3-O4-C5-C6 158°; C5-C6-C7-C8 -176°; C2-C3-C13-C14 94° | 0.01 |
| 3 | C1-C2-C3-O4 5°; C2-C3-O4-C5 81°; C3-O4-C5-C6 -164°; C5-C6-C7-C8 -4°; C2-C3-C13-C14 101° | 0.03 |
| 4 | C1-C2-C3-O4 0°; C2-C3-O4-C5 164°; C3-O4-C5-C6 162°; C5-C6-C7-C8 -179°; C2-C3-C13-C14 94° | 0.03 |
| 5 | C1-C2-C3-O4 -138°; C2-C3-O4-C5 170°; C3-O4-C5-C6 161°; C5-C6-C7-C8 7°; C2-C3-C13-C14 81° | 1.32 |

## C=C[C@H](O/C=C/c1ccncc1)C(F)(F)F

| conformer | shape | relative energy (kcal/mol) |
| --- | --- | --- |
| 1 | C1-C2-C3-O4 2°; C2-C3-O4-C5 81°; C3-O4-C5-C6 -179°; C5-C6-C7-C8 -19°; C2-C3-C13-F14 -176° | 0.00 |
| 2 | C1-C2-C3-O4 -123°; C2-C3-O4-C5 72°; C3-O4-C5-C6 173°; C5-C6-C7-C8 165°; C2-C3-C13-F14 58° | 0.05 |
| 3 | C1-C2-C3-O4 -4°; C2-C3-O4-C5 150°; C3-O4-C5-C6 166°; C5-C6-C7-C8 -15°; C2-C3-C13-F14 62° | 0.07 |
| 4 | C1-C2-C3-O4 -4°; C2-C3-O4-C5 151°; C3-O4-C5-C6 175°; C5-C6-C7-C8 17°; C2-C3-C13-F14 -178° | 0.08 |
| 5 | C1-C2-C3-O4 -127°; C2-C3-O4-C5 151°; C3-O4-C5-C6 177°; C5-C6-C7-C8 -163°; C2-C3-C13-F14 177° | 0.35 |